## Proton affinities (computed, gas phase, 298.15 K, from a machine-learned potential, ±0.5 kcal/mol)

### NC(O)C(=O)NCO

| ion formed | atom | proton affinity (kcal/mol) |
| --- | --- | --- |
| [NH3+]C(O)C(=O)NCO | N | 212.3 |
| NC(O)C(=[OH+])NCO | O | 210.3 |

### CSCC(=NO)[Si](C)(C)C

| ion formed | atom | proton affinity (kcal/mol) |
| --- | --- | --- |
| CSCC(=[NH+]O)[Si](C)(C)C | N | 217.7 |
| C[SH+]CC(=NO)[Si](C)(C)C | S | 205.8 |

### C=CCNS(=O)(=O)c1cccc(C(C)C)c1

| ion formed | atom | proton affinity (kcal/mol) |
| --- | --- | --- |
| C=CCNS(=O)(=[OH+])c1cccc(C(C)C)c1 | O | 201.5 |

### CC(C=O)Cc1ccc(C#N)cc1

| ion formed | atom | proton affinity (kcal/mol) |
| --- | --- | --- |
| CC(C=O)Cc1ccc(C#[NH+])cc1 | N | 198.6 |
| CC(C=[OH+])Cc1ccc(C#N)cc1 | O | 189.6 |

### COc1csc(S)n1

| ion formed | atom | proton affinity (kcal/mol) |
| --- | --- | --- |
| COc1csc(S)[nH+]1 | N | 218.6 |
| C[OH+]c1csc(S)n1 | O | 184.2 |
| COc1csc([SH2+])n1 | S | 182.0 |

### CS(=O)(=O)CNC(=O)C(N)C1CC1

| ion formed | atom | proton affinity (kcal/mol) |
| --- | --- | --- |
| CS(=O)(=O)CNC(=O)C([NH3+])C1CC1 | N | 224.6 |
| CS(=O)(=O)CNC(=[OH+])C(N)C1CC1 | O | 218.7 |